# Reaction energies, computed (isolated molecules, 298.15 K, ±2 to 4 kJ/mol)

reaction	ΔH (kJ/mol)	ΔG (kJ/mol)
NC(=O)c1ccnc(O)c1 → N#Cc1ccnc(O)c1 + water (O)	78	31
N#Cc1cc(O)nc([N+](=O)[O-])c1 + water (O) → N#Cc1ccnc(O)c1 + nitric acid (O[N+](=O)[O-])	108	103
N#Cc1ccnc(O)c1[N+](=O)[O-] + water (O) → N#Cc1ccnc(O)c1 + nitric acid (O[N+](=O)[O-])	85	77
N#Cc1ccnc(O)c1Cl + hydrogen chloride (Cl) → N#Cc1ccnc(O)c1 + chlorine (ClCl)	105	102
hydrogen cyanide (C#N) + Cc1ccnc(O)c1 → N#Cc1ccnc(O)c1 + methane (C)	-23	-19
N#Cc1cc(O)ncc1Cl + hydrogen chloride (Cl) → N#Cc1ccnc(O)c1 + chlorine (ClCl)	107	106
CC(C)(C)C1CCCC1Cc1cccc(Cl)c1 + hydrogen chloride (Cl) → CC(C)(C)C1CCCC1Cc1ccccc1 + chlorine (ClCl)	125	122
CC(C)(C)C1CCCC1Cc1ccc(Cl)cc1 + hydrogen chloride (Cl) → CC(C)(C)C1CCCC1Cc1ccccc1 + chlorine (ClCl)	124	121
CC(C)(C)C1C(Cl)CCC1Cc1ccccc1 + hydrogen chloride (Cl) → CC(C)(C)C1CCCC1Cc1ccccc1 + chlorine (ClCl)	133	130
CC(C)(C)C1CCCC1Cc1cccc([N+](=O)[O-])c1 + water (O) → CC(C)(C)C1CCCC1Cc1ccccc1 + nitric acid (O[N+](=O)[O-])	131	123
CC1CCCC1C(C)(C)C + toluene (Cc1ccccc1) → CC(C)(C)C1CCCC1Cc1ccccc1 + methane (C)	-16	-1
CC(C)(C)C1CCCC1Cc1ccc([N+](=O)[O-])cc1 + water (O) → CC(C)(C)C1CCCC1Cc1ccccc1 + nitric acid (O[N+](=O)[O-])	131	123
CC(C)(C)C1CCCC1C(Cl)c1ccccc1 + hydrogen chloride (Cl) → CC(C)(C)C1CCCC1Cc1ccccc1 + chlorine (ClCl)	124	121
isobutane (CC(C)C) + CC1CCCC1Cc1ccccc1 → CC(C)(C)C1CCCC1Cc1ccccc1 + methane (C)	-15	1
Cc1cnc(N(C)C)c(Cl)n1 + hydrogen chloride (Cl) → Cc1cnc(N(C)C)cn1 + chlorine (ClCl)	116	111
CN(C)c1cnc(CCl)cn1 + hydrogen chloride (Cl) → Cc1cnc(N(C)C)cn1 + chlorine (ClCl)	112	110
Cc1ncc(N(C)C)nc1Cl + hydrogen chloride (Cl) → Cc1cnc(N(C)C)cn1 + chlorine (ClCl)	131	129
Cc1ncc(N(C)C)nc1[N+](=O)[O-] + water (O) → Cc1cnc(N(C)C)cn1 + nitric acid (O[N+](=O)[O-])	115	110
Cc1cnc(N(C)C)c([N+](=O)[O-])n1 + water (O) → Cc1cnc(N(C)C)cn1 + nitric acid (O[N+](=O)[O-])	103	97
COCC[SiH2]C(=O)O + water (O) → COCC[SiH2]C=O + hydrogen peroxide (OO)	383	376
COCC[SiH2]CO → COCC[SiH2]C=O + hydrogen ([H][H])	94	55
O=C[SiH2]CCOCCl + hydrogen chloride (Cl) → COCC[SiH2]C=O + chlorine (ClCl)	134	131
COCC[SiH2]C(O)OC → COCC[SiH2]C=O + methanol (CO)	65	7
COCC(Cl)[SiH2]C=O + hydrogen chloride (Cl) → COCC[SiH2]C=O + chlorine (ClCl)	112	110
CN=C[SiH2]CCOC + water (O) → COCC[SiH2]C=O + methylamine (CN)	40	34
COCC[SiH2]C(O)O → COCC[SiH2]C=O + water (O)	41	-12
COCC[SiH2]C=NO + water (O) → COCC[SiH2]C=O + hydroxylamine (NO)	87	79
CC(C)CC(CN)C(=O)OCCl + hydrogen chloride (Cl) → COC(=O)C(CN)CC(C)C + chlorine (ClCl)	111	108
CC(C)CC(CN)C(=O)O + methanol (CO) → COC(=O)C(CN)CC(C)C + water (O)	-18	-15
propane (CCC) + CCC(CN)C(=O)OC → COC(=O)C(CN)CC(C)C + methane (C)	-18	-7
ethylamine (CCN) + COC(=O)CCC(C)C → COC(=O)C(CN)CC(C)C + methane (C)	-18	-7
COC(=O)C(CC(C)C)C(N)Cl + hydrogen chloride (Cl) → COC(=O)C(CN)CC(C)C + chlorine (ClCl)	145	140
CC(O)CC(O)C=CC(=O)C1CO1 → CC(=O)CC(O)C=CC(=O)C1CO1 + hydrogen ([H][H])	52	12
CC(=O)CC(O)CC(Br)C(=O)C1CO1 → CC(=O)CC(O)C=CC(=O)C1CO1 + hydrogen bromide (Br)	56	7
CC(CC(O)C=CC(=O)C1CO1)=NO + water (O) → CC(=O)CC(O)C=CC(=O)C1CO1 + hydroxylamine (NO)	38	28
CC(=O)CC(O)C=CC(O)C1CO1 → CC(=O)CC(O)C=CC(=O)C1CO1 + hydrogen ([H][H])	51	10
CC(=O)CC(O)C(Br)CC(=O)C1CO1 → CC(=O)CC(O)C=CC(=O)C1CO1 + hydrogen bromide (Br)	71	24
CC(=O)C(Cl)C(O)C=CC(=O)C1CO1 + hydrogen chloride (Cl) → CC(=O)CC(O)C=CC(=O)C1CO1 + chlorine (ClCl)	109	105
CC(=O)CC(=O)C=CC(=O)C1CO1 + hydrogen ([H][H]) → CC(=O)CC(O)C=CC(=O)C1CO1	-72	-37
CN=C(C=CC(O)CC(C)=O)C1CO1 + water (O) → CC(=O)CC(O)C=CC(=O)C1CO1 + methylamine (CN)	-9	-13
CN(C)c1nc(C(C)(C)C)sc1[N+](=O)[O-] + water (O) → CN(C)c1csc(C(C)(C)C)n1 + nitric acid (O[N+](=O)[O-])	104	98
CN(C)c1nc(C(C)(C)C)sc1Cl + hydrogen chloride (Cl) → CN(C)c1csc(C(C)(C)C)n1 + chlorine (ClCl)	92	91
CN(CCl)c1csc(C(C)(C)C)n1 + hydrogen chloride (Cl) → CN(C)c1csc(C(C)(C)C)n1 + chlorine (ClCl)	139	135
CN(C)c1csc(C(C)(C)CCl)n1 + hydrogen chloride (Cl) → CN(C)c1csc(C(C)(C)C)n1 + chlorine (ClCl)	120	117
ethane (CC) + CC(C)c1nc(N(C)C)cs1 → CN(C)c1csc(C(C)(C)C)n1 + methane (C)	-22	-15
CS(=O)C(=O)C(O)C1CC1 → CS(=O)C(=O)C(=O)C1CC1 + hydrogen ([H][H])	86	47
COC(O)(C(=O)S(C)=O)C1CC1 → CS(=O)C(=O)C(=O)C1CC1 + methanol (CO)	51	-7
CS(=O)C(=O)C(=O)C1(Cl)CC1 + hydrogen chloride (Cl) → CS(=O)C(=O)C(=O)C1CC1 + chlorine (ClCl)	107	104
CCCC(=O)C(=O)S(C)=O → CS(=O)C(=O)C(=O)C1CC1 + hydrogen ([H][H])	139	107
acetylcyclopropane (CC(=O)C1CC1) + CS(=O)C=O → CS(=O)C(=O)C(=O)C1CC1 + methane (C)	-11	1
CC(C)C(=O)C(=O)S(C)=O → CS(=O)C(=O)C(=O)C1CC1 + hydrogen ([H][H])	145	112
CS(=O)C(=O)C(O)(C#N)C1CC1 → CS(=O)C(=O)C(=O)C1CC1 + hydrogen cyanide (C#N)	52	2
CS(=O)C(=O)C(=NO)C1CC1 + water (O) → CS(=O)C(=O)C(=O)C1CC1 + hydroxylamine (NO)	43	37